Tautomeric equilibria, calculated (isolated molecules, 298.15 K, ±1.4 to 3 kJ/mol)

tautomer A                  tautomer B                      ΔH (A to B) (kJ/mol)  ΔG (A to B) (kJ/mol)  B at equilibrium (%)
Fc1ccncc1S                  FC1C=CN=CC1=S                   141.6                 141.6                 <1
CCC=CCOC(C)=O               C=C(O)OCC=CCC                   107.7                 109.8                 <1
CC(=O)ON=Cc1ccncc1          C=C(O)ON=Cc1ccncc1              94.3                  98.7                  <1
COC(=O)c1nccc(O)n1          COC(=O)c1nc(=O)cc[nH]1          15.6                  13.9                  <1
COC(=O)c1nccc(O)n1          COC(=O)c1nccc(=O)[nH]1          -17.5                 -18.0                 >99
Sc1ccc2ccc(Cc3ccccc3)cc2n1  SC1=Nc2cc(=Cc3ccccc3)ccc2=CC1   130.5                 129.0                 <1
Sc1ccc2ccc(Cc3ccccc3)cc2n1  S=c1ccc2ccc(Cc3ccccc3)cc2[nH]1  -8.9                  -7.7                  96
Sc1ccc2ccc(Cc3ccccc3)cc2n1  S=C1CC=c2ccc(=Cc3ccccc3)cc2N1   99.7                  98.7                  <1
Sc1ccc2ccc(Cc3ccccc3)cc2n1  S=C1CC=c2ccc(Cc3ccccc3)cc2=N1   156.2                 155.1                 <1
CC(=O)C1CCN(S(C)(=O)=O)CC1  C=C(O)C1CCN(S(C)(=O)=O)CC1      44.7                  46.1                  <1
CC(=O)C1CCN(S(C)(=O)=O)CC1  CC(O)=C1CCN(S(C)(=O)=O)CC1      45.1                  43.5                  <1
O=[N+]([O-])C1CNCS1         [O-][N+](O)=C1CNCS1             51.4                  49.3                  <1
Cc1cnc(F)[nH]1              Cc1c[nH]c(F)n1                  -2.6                  -2.6                  74